Calculated positions (Å), relaxed molecules. Atoms in the order of the SMILES, hydrogens last

20
C7H10O2Si
C -2.598 0.759 2.491
C -1.997 0.386 1.515
C -1.234 -0.041 0.346
C 0.155 0.608 0.299
C 1.019 0.148 1.471
O 1.640 -1.073 1.033
C 1.697 -1.103 -0.320
O 2.224 -1.992 -0.923
C 0.995 0.117 -0.887
Si 0.183 -0.266 -2.544
H -3.142 1.077 3.345
H -1.793 0.215 -0.556
H -1.132 -1.129 0.356
H 0.041 1.691 0.301
H 0.450 -0.075 2.369
H 1.802 0.870 1.703
H 1.787 0.847 -1.091
H -0.636 0.900 -2.934
H 1.227 -0.495 -3.554
H -0.689 -1.447 -2.423

Bonds of each atom but hydrogen, with their lengths:
C1: C2 1.205, H11 1.061
C2: C1 1.205, C3 1.460
C3: C2 1.460, C4 1.534, H12 1.092, H13 1.093
C4: C3 1.534, C5 1.527, C9 1.534, H14 1.089
C5: C4 1.527, O6 1.438, H15 1.086, H16 1.090
O6: C5 1.438, C7 1.355
C7: O6 1.355, O8 1.197, C9 1.517
O8: C7 1.197
C9: C4 1.534, C7 1.517, Si10 1.885, H17 1.096
Si10: C9 1.885, H18 1.477, H19 1.471, H20 1.473

Double bond: C7=O8
Triple bond: C1#C2

SMILES: C#CC[C@H]1COC(=O)[C@H]1[SiH3]

20
C6H10N4
C -1.775 -0.119 -0.970
N -0.819 0.472 -0.041
C -1.147 1.867 0.215
C 0.552 0.305 -0.481
C 1.248 -0.802 0.348
N 1.162 -0.422 1.745
C 0.618 -2.116 0.065
N 0.090 -3.129 -0.119
C 2.664 -0.869 -0.062
N 3.766 -0.891 -0.408
H -2.772 -0.066 -0.540
H -1.783 0.408 -1.935
H -1.536 -1.164 -1.144
H -1.095 2.483 -0.693
H -2.159 1.927 0.610
H -0.463 2.276 0.956
H 1.126 1.211 -0.294
H 0.628 0.063 -1.545
H 0.179 -0.279 1.949
H 1.516 -1.154 2.346

Bonds of each atom but hydrogen, with their lengths:
C1: N2 1.458, H11 1.087, H12 1.100, H13 1.086
N2: C1 1.458, C3 1.456, C4 1.450
C3: N2 1.456, H14 1.098, H15 1.088, H16 1.088
C4: N2 1.450, C5 1.548, H17 1.089, H18 1.094
C5: C4 1.548, N6 1.450, C7 1.484, C9 1.476
N6: C5 1.450, H19 1.014, H20 1.011
C7: C5 1.484, N8 1.157
N8: C7 1.157
C9: C5 1.476, N10 1.155
N10: C9 1.155

Triple bonds: C7#N8, C9#N10

SMILES: CN(C)CC(N)(C#N)C#N

28
C8H13F3O3Si
C -2.491 0.987 -2.324
Si -1.079 -0.166 -1.948
C -1.655 -1.695 -1.055
C -0.132 -0.588 -3.495
C 0.111 0.777 -0.809
O 0.588 1.902 -1.347
C 0.467 0.371 0.447
C 1.373 1.153 1.242
O 1.880 2.213 0.854
C 1.764 0.711 2.635
O 1.142 -0.537 2.949
C 1.425 -1.017 4.167
F 2.734 -1.226 4.341
F 0.795 -2.167 4.315
F 1.035 -0.192 5.144
H -3.175 0.540 -3.047
H -2.117 1.921 -2.744
H -3.059 1.225 -1.425
H -2.179 -1.444 -0.132
H -0.820 -2.351 -0.807
H -2.345 -2.259 -1.685
H -0.781 -1.072 -4.226
H 0.275 0.315 -3.950
H 0.697 -1.263 -3.279
H 1.190 2.310 -0.679
H 0.062 -0.543 0.848
H 2.849 0.614 2.673
H 1.447 1.480 3.338

Bonds of each atom but hydrogen, with their lengths:
C1: Si2 1.861, H16 1.091, H17 1.090, H18 1.090
Si2: C1 1.861, C3 1.862, C4 1.862, C5 1.898
C3: Si2 1.862, H19 1.091, H20 1.090, H21 1.091
C4: Si2 1.862, H22 1.091, H23 1.090, H24 1.091
C5: Si2 1.898, O6 1.335, C7 1.367
O6: C5 1.335, H25 0.987
C7: C5 1.367, C8 1.437, H26 1.077
C8: C7 1.437, O9 1.237, C10 1.513
O9: C8 1.237
C10: C8 1.513, O11 1.429, H27 1.090, H28 1.089
O11: C10 1.429, C12 1.339
C12: O11 1.339, F13 1.337, F14 1.320, F15 1.337
F13: C12 1.337
F14: C12 1.320
F15: C12 1.337

Double bonds: C5=C7, C8=O9

SMILES: C[Si](C)(C)/C(O)=C/C(=O)COC(F)(F)F

27
C13H12ClN
N 0.852 1.409 5.615
C 0.818 1.206 4.475
C 0.775 0.954 3.064
C 0.271 -0.256 2.587
C 0.236 -0.496 1.221
C 0.690 0.462 0.312
C 0.633 0.232 -1.185
C 0.904 -1.207 -1.545
C -0.033 -2.056 -1.971
C -1.476 -1.685 -2.151
C -1.810 -0.332 -1.523
C -0.697 0.646 -1.832
Cl -1.171 2.308 -1.359
C 1.203 1.663 0.806
C 1.248 1.915 2.168
H -0.083 -1.000 3.285
H -0.132 -1.445 0.857
H 1.415 0.851 -1.630
H 1.924 -1.550 -1.424
H 0.253 -3.071 -2.218
H -1.706 -1.663 -3.220
H -2.113 -2.462 -1.725
H -2.754 0.049 -1.909
H -1.914 -0.422 -0.442
H -0.541 0.696 -2.909
H 1.563 2.410 0.114
H 1.643 2.847 2.543

Bonds of each atom but hydrogen, with their lengths:
N1: C2 1.158
C2: N1 1.158, C3 1.434
C3: C2 1.434, C4 1.395, C15 1.396
C4: C3 1.395, C5 1.387, H16 1.080
C5: C4 1.387, C6 1.396, H17 1.081
C6: C5 1.396, C7 1.516, C14 1.396
C7: C6 1.516, C8 1.508, C12 1.536, H18 1.092
C8: C7 1.508, C9 1.334, H19 1.083
C9: C8 1.334, C10 1.501, H20 1.083
C10: C9 1.501, C11 1.529, H21 1.094, H22 1.091
C11: C10 1.529, C12 1.514, H23 1.089, H24 1.090
C12: C7 1.536, C11 1.514, Cl13 1.792, H25 1.089
Cl13: C12 1.792
C14: C6 1.396, C15 1.386, H26 1.080
C15: C3 1.396, C14 1.386, H27 1.079

Double bond: C8=C9
Triple bond: N1#C2
Aromatic bonds: C3:C4, C3:C15, C4:C5, C5:C6, C6:C14, C14:C15

SMILES: N#Cc1ccc([C@H]2C=CCC[C@H]2Cl)cc1